# Conformers (calculated, isolated molecules, atoms numbered as in the SMILES, hydrogens last, from a machine-learned potential, ±0.4 kJ/mol)

## C#CO/N=C(/CCO)c1cncc([P@](C)[C@H](C=C)CN)c1

conformer	shape	relative energy (kJ/mol)
1	C2-O3-N4-C5 179°; N4-C5-C6-C7 -83°; C5-C6-C7-O8 -69°; C6-C7-O8-H27 -74°; N4-C5-C9-C10 -54°; hydrogen bond O8-H···N20 1.95 Å	0.0
2	C2-O3-N4-C5 -180°; N4-C5-C6-C7 120°; C5-C6-C7-O8 -51°; C6-C7-O8-H27 -57°; N4-C5-C9-C10 127°	5.2
3	C2-O3-N4-C5 180°; N4-C5-C6-C7 5°; C5-C6-C7-O8 -66°; C6-C7-O8-H27 70°; N4-C5-C9-C10 -128°; hydrogen bond O8-H···N4 2.22 Å	13.3
4	C2-O3-N4-C5 178°; N4-C5-C6-C7 76°; C5-C6-C7-O8 176°; C6-C7-O8-H27 71°; N4-C5-C9-C10 -139°	13.3
5	C2-O3-N4-C5 -170°; N4-C5-C6-C7 -119°; C5-C6-C7-O8 53°; C6-C7-O8-H27 57°; N4-C5-C9-C10 -122°	15.7

## C#CO/N=C(/Oc1nnon1)c1nc2nnoc2nc1C(F)(F)F

conformer	shape	relative energy (kJ/mol)
1	C2-O3-N4-C5 -174°; N4-C5-O6-C7 -141°; C5-O6-C7-N8 -171°; N4-C5-C12-N13 -118°; N19-C20-C21-F22 -165°	0.0
2	C2-O3-N4-C5 170°; N4-C5-O6-C7 7°; C5-O6-C7-N8 74°; N4-C5-C12-N13 98°; N19-C20-C21-F22 25°	0.2
3	C2-O3-N4-C5 -171°; N4-C5-O6-C7 7°; C5-O6-C7-N8 74°; N4-C5-C12-N13 -105°; N19-C20-C21-F22 -34°	0.2
4	C2-O3-N4-C5 -172°; N4-C5-O6-C7 6°; C5-O6-C7-N8 73°; N4-C5-C12-N13 -100°; N19-C20-C21-F22 -24°	0.2

## C#CO/N=C(/c1nnno1)C(F)F

conformer	shape	relative energy (kJ/mol)
1	C2-O3-N4-C5 -180°; N4-C5-C6-N7 -180°; N4-C5-C11-F12 59°	0.0
2	C2-O3-N4-C5 180°; N4-C5-C6-N7 180°; N4-C5-C11-F12 -122°	1.0
3	C2-O3-N4-C5 -179°; N4-C5-C6-N7 -35°; N4-C5-C11-F12 141°	4.5
4	C2-O3-N4-C5 -180°; N4-C5-C6-N7 1°; N4-C5-C11-F12 -60°	13.2

## C#CO/N=C/[C@]1(Cl)S[C@@H](NN)O[C@H](OC)[C@]1(C(=O)OC)N(C)C

conformer	shape	relative energy (kJ/mol)
1	C2-O3-N4-C5 -175°; N4-C5-C6-Cl7 116°; S8-C9-N10-N11 -179°; C9-N10-N11-H28 85°; O12-C13-O14-C15 71°	0.0
2	C2-O3-N4-C5 177°; N4-C5-C6-Cl7 26°; S8-C9-N10-N11 -63°; C9-N10-N11-H28 87°; O12-C13-O14-C15 80°; C5 on C6 equatorial; Cl7 on C6 axial; N10 on C9 axial; O14 on C13 equatorial; C17 on C16 equatorial; N21 on C16 axial	0.3
3	C2-O3-N4-C5 -179°; N4-C5-C6-Cl7 114°; S8-C9-N10-N11 -173°; C9-N10-N11-H28 155°; O12-C13-O14-C15 68°	5.5
4	C2-O3-N4-C5 175°; N4-C5-C6-Cl7 27°; S8-C9-N10-N11 -58°; C9-N10-N11-H28 84°; O12-C13-O14-C15 85°; C5 on C6 equatorial; Cl7 on C6 axial; N10 on C9 axial; O14 on C13 equatorial; C17 on C16 equatorial; N21 on C16 axial	8.3
5	C2-O3-N4-C5 176°; N4-C5-C6-Cl7 -3°; S8-C9-N10-N11 -177°; C9-N10-N11-H28 85°; O12-C13-O14-C15 72°; C5 on C6 axial; Cl7 on C6 equatorial; N10 on C9 equatorial; O14 on C13 axial; C17 on C16 axial; N21 on C16 equatorial	13.6